Isomers (computed, gas phase, 298.15 K)

**C13H21NO2 (±0.7 kcal/mol)**

isomer: enthalpy above the lowest of these (kcal/mol)
CCOC1CN(C#C[C@@H]2CCCCOC2)C1: 84.7
COC(CC(C)(C)C)(OC)c1ccncc1: 11.5
O=C(O[C@@H]1C[C@@H]2CNCC[C@@H]21)C1CCCC1: 5.0
COC(CC(C)C)(OC)c1ccc(N)cc1: 3.9
C[C@H](C[C@H](C)[C@H]1CCCCO1)c1cocn1: 3.6
COC(=O)[C@@H]1C[C@@H]2CC[C@@]23CCCC[C@@H]3N1: 0.0

**C8H11F3OS (±0.2 kcal/mol)**

C=C[C@@H](CC)S/C=C\OC(F)(F)F: 0.0
C=C[C@@H](CC)S/C=C/OC(F)(F)F: 0.0

**C7H9BrO2S (±0.5 kcal/mol)**

CS(=O)(=O)/C=C/C=C/C=C\Br: 34.8
CCOc1c(Br)csc1OC: 28.1
C[S@@](=O)[C@@H](Br)Cc1ccco1: 24.8
O=C(O)[C@@H]1S[C@@H](Br)C[C@H]2C[C@H]21: 0.0

**C5H8BrN (±0.17 kcal/mol)**

Br[C@@H]1N[C@@H]1C1CC1: 1.4
Br[C@@H]1N[C@H]1C1CC1: 0.0

**C4H5F3OS (±0.4 kcal/mol)**

FC(F)(F)O[C@@H]1C[C@H]1S: 10.0
CS/C=C\OC(F)(F)F: 4.7
CC(=S)COC(F)(F)F: 0.0

**C11H19NO5 (±0.3 kcal/mol)**

C[C@@H](CO)[C@H]1C[C@@H](/C=N\O)COC[C@H]1C(=O)O: 3.4
C[C@@H](CO)[C@H]1C[C@@H](/C=N\O)COC[C@@H]1C(=O)O: 1.0
C[C@@H](CO)[C@@H]1C[C@@H](/C=N\O)COC[C@H]1C(=O)O: 0.6
C[C@@H](CO)[C@@H]1C[C@H](/C=N/O)COC[C@H]1C(=O)O: 0.0

**C11H14N2O (±0.2 kcal/mol)**

Nc1ccc([C@@H]2CC[C@H](N)C2=O)cc1: 0.5
Nc1ccc([C@@H]2CC[C@@H](N)C2=O)cc1: 0.0

**C13H13NSi (±0.2 kcal/mol)**

N#Cc1ccc([C@H]2C=C[C@H]([SiH3])C=C2)cc1: 0.2
N#Cc1ccc([C@H]2C=C[C@@H]([SiH3])C=C2)cc1: 0.0